Relaxed molecules: computed positions (Å); atoms in the order of the SMILES, hydrogens last

CN(CP(C)C)C(=O)C[S@@](C)=O

{"atoms": ["C", "N", "C", "P", "C", "C", "C", "O", "C", "S", "C", "O", "H", "H", "H", "H", "H", "H", "H", "H", "H", "H", "H", "H", "H", "H", "H", "H"],
 "positions": [[0.114, -1.595, 1.748], [-0.061, -0.239, 1.243], [1.097, 0.639, 1.256], [2.382, 0.113, 0.017], [3.362, 1.666, 0.044], [1.413, 0.367, -1.517], [-1.223, 0.236, 0.741], [-1.349, 1.37, 0.286], [-2.409, -0.702, 0.725], [-2.532, -1.615, -0.85], [-2.752, -0.212, -1.941], [-1.183, -2.17, -1.135], [-0.302, -1.703, 2.752], [-0.326, -2.32, 1.071], [1.182, -1.796, 1.791], [1.546, 0.625, 2.253], [0.749, 1.647, 1.038], [4.118, 1.625, -0.739], [3.879, 1.764, 0.999], [2.735, 2.544, -0.115], [0.664, -0.423, -1.6], [0.921, 1.34, -1.533], [2.085, 0.286, -2.371], [-2.385, -1.467, 1.496], [-3.318, -0.111, 0.819], [-2.77, -0.629, -2.946], [-1.932, 0.489, -1.817], [-3.703, 0.267, -1.716]]}

Double bonds: C7=O8, S10=O12

Angles: C1–N2–C3 118°, C1–N2–C7 124°, C3–N2–C7 118°, N2–C3–P4 112°, C3–P4–C5 97°, C3–P4–C6 99°, C5–P4–C6 100°, N2–C7–O8 123°, N2–C7–C9 117°, O8–C7–C9 119°, C7–C9–S10 112°, C9–S10–C11 98°, C9–S10–O12 107°, C11–S10–O12 107°

NCCC(N)(N)O

{"atoms": ["N", "C", "C", "C", "N", "N", "O", "H", "H", "H", "H", "H", "H", "H", "H", "H", "H", "H"],
 "positions": [[1.382, -1.47, 0.845], [-0.024, -1.161, 1.146], [-0.341, 0.294, 0.839], [-0.215, 0.658, -0.643], [-0.581, 2.05, -0.799], [-1.095, -0.194, -1.428], [1.102, 0.462, -1.107], [1.991, -1.054, 1.538], [1.54, -2.468, 0.877], [-0.285, -1.373, 2.186], [-0.641, -1.789, 0.507], [-1.363, 0.509, 1.15], [0.318, 0.954, 1.41], [0.083, 2.624, -0.292], [-0.476, 2.295, -1.778], [-0.789, -0.158, -2.392], [-2.041, 0.166, -1.385], [1.434, -0.347, -0.675]]}

Angles: N1–C2–C3 111°, C2–C3–C4 114°, C3–C4–N5 108°, C3–C4–N6 109°, C3–C4–O7 111°, N5–C4–N6 111°, N5–C4–O7 110°, N6–C4–O7 108°

CC(=O)CCC=C=CC(F)F

{"atoms": ["C", "C", "O", "C", "C", "C", "C", "C", "C", "F", "F", "H", "H", "H", "H", "H", "H", "H", "H", "H", "H"],
 "positions": [[1.712, 1.681, 0.2], [1.44, 0.225, -0.06], [1.627, -0.626, 0.783], [0.915, -0.122, -1.44], [0.357, -1.529, -1.543], [-0.922, -1.73, -0.776], [-1.509, -0.79, -0.084], [-2.007, 0.165, 0.659], [-1.548, 0.349, 2.065], [-1.051, 1.613, 2.219], [-2.595, 0.248, 2.926], [2.335, 1.792, 1.082], [2.183, 2.151, -0.663], [0.759, 2.183, 0.374], [0.169, 0.624, -1.726], [1.751, 0.006, -2.133], [0.185, -1.782, -2.59], [1.093, -2.238, -1.159], [-1.366, -2.719, -0.789], [-2.755, 0.857, 0.295], [-0.777, -0.359, 2.36]]}

Double bonds: C2=O3, C6=C7, C7=C8

Angles: C1–C2–O3 122°, C1–C2–C4 116°, O3–C2–C4 122°, C2–C4–C5 114°, C4–C5–C6 114°, C5–C6–C7 124°, C6–C7–C8 175°, C7–C8–C9 121°, C8–C9–F10 109°, C8–C9–F11 111°, F10–C9–F11 106°

COC(=O)C/C(CO)=N/O

{"atoms": ["C", "O", "C", "O", "C", "C", "C", "O", "N", "O", "H", "H", "H", "H", "H", "H", "H", "H", "H"],
 "positions": [[-0.958, 2.727, -1.767], [-0.228, 2.23, -0.636], [-0.042, 0.911, -0.628], [-0.466, 0.178, -1.493], [0.773, 0.469, 0.561], [0.329, -0.861, 1.092], [0.565, -2.132, 0.314], [1.289, -1.928, -0.876], [-0.24, -0.834, 2.236], [-0.602, -2.134, 2.632], [-1.027, 3.797, -1.618], [-0.426, 2.497, -2.687], [-1.946, 2.276, -1.803], [0.707, 1.217, 1.345], [1.809, 0.399, 0.222], [1.142, -2.813, 0.937], [-0.4, -2.612, 0.132], [0.72, -1.405, -1.453], [-1.001, -1.981, 3.491]]}

Double bonds: C3=O4, C6=N9

Angles: C1–O2–C3 115°, O2–C3–O4 123°, O2–C3–C5 112°, O4–C3–C5 125°, C3–C5–C6 112°, C5–C6–C7 121°, C5–C6–N9 115°, C7–C6–N9 123°, C6–C7–O8 113°, C6–N9–O10 110°

C=C/C=C(\C(=O)COC)[Si](C)(C)C

{"atoms": ["C", "C", "C", "C", "C", "O", "C", "O", "C", "Si", "C", "C", "C", "H", "H", "H", "H", "H", "H", "H", "H", "H", "H", "H", "H", "H", "H", "H", "H", "H", "H"],
 "positions": [[-0.21, -2.578, 3.189], [0.44, -1.748, 2.362], [-0.266, -0.76, 1.563], [0.263, 0.088, 0.652], [1.736, 0.102, 0.439], [2.544, 0.179, 1.344], [2.244, 0.067, -0.997], [1.298, -0.396, -1.93], [1.162, -1.804, -1.887], [-0.904, 1.217, -0.31], [0.039, 2.529, -1.245], [-1.993, 2.051, 0.961], [-1.974, 0.222, -1.47], [0.318, -3.312, 3.781], [-1.286, -2.532, 3.293], [1.517, -1.793, 2.285], [-1.345, -0.753, 1.71], [3.157, -0.535, -1.012], [2.508, 1.086, -1.281], [2.111, -2.289, -2.13], [0.828, -2.145, -0.903], [0.417, -2.077, -2.627], [0.549, 2.113, -2.112], [0.772, 3.032, -0.612], [-0.66, 3.289, -1.601], [-1.399, 2.651, 1.652], [-2.558, 1.327, 1.549], [-2.711, 2.712, 0.472], [-2.497, -0.571, -0.935], [-2.725, 0.859, -1.942], [-1.371, -0.233, -2.256]]}

Double bonds: C1=C2, C3=C4, C5=O6

Angles: C1–C2–C3 122°, C2–C3–C4 127°, C3–C4–C5 119°, C3–C4–Si10 118°, C5–C4–Si10 122°, C4–C5–O6 123°, C4–C5–C7 118°, O6–C5–C7 119°, C5–C7–O8 114°, C7–O8–C9 112°, C4–Si10–C11 111°, C4–Si10–C12 106°, C4–Si10–C13 111°, C11–Si10–C12 109°, C11–Si10–C13 111°, C12–Si10–C13 109°

CN(Cc1cccs1)C(=O)CC1CC1

{"atoms": ["C", "N", "C", "C", "C", "C", "C", "S", "C", "O", "C", "C", "C", "C", "H", "H", "H", "H", "H", "H", "H", "H", "H", "H", "H", "H", "H", "H", "H"],
 "positions": [[0.894, 1.857, -0.233], [1.401, 0.513, -0.414], [2.164, -0.027, 0.704], [1.303, -0.358, 1.885], [1.27, 0.281, 3.094], [0.306, -0.264, 3.986], [-0.378, -1.304, 3.427], [0.147, -1.633, 1.831], [0.906, -0.387, -1.316], [1.193, -1.574, -1.251], [-0.039, 0.112, -2.39], [-1.452, 0.198, -1.859], [-2.186, -1.083, -1.593], [-2.593, -0.207, -2.748], [0.426, 2.218, -1.141], [1.721, 2.522, 0.014], [0.166, 1.898, 0.582], [2.69, -0.907, 0.342], [2.894, 0.723, 1.01], [1.918, 1.111, 3.331], [0.129, 0.1, 4.987], [-1.16, -1.897, 3.872], [0.003, -0.637, -3.179], [0.281, 1.064, -2.813], [-1.648, 1.009, -1.17], [-1.655, -1.998, -1.812], [-2.838, -1.126, -0.735], [-3.52, 0.34, -2.667], [-2.348, -0.544, -3.744]]}

Double bond: C9=O10
Aromatic bonds: C4:C5, C4:S8, C5:C6, C6:C7, C7:S8

Angles: C1–N2–C3 116°, C1–N2–C9 125°, C3–N2–C9 117°, N2–C3–C4 113°, C3–C4–C5 127°, C3–C4–S8 122°, C5–C4–S8 111°, C4–C5–C6 113°, C5–C6–C7 112°, C6–C7–S8 112°, C4–S8–C7 92°, N2–C9–O10 121°, N2–C9–C11 118°, O10–C9–C11 120°, C9–C11–C12 111°, C11–C12–C13 118°, C11–C12–C14 119°, C13–C12–C14 60°, C12–C13–C14 60°, C12–C14–C13 60°

N=C(CCN)OCc1ccccc1

{"atoms": ["N", "C", "C", "C", "N", "O", "C", "C", "C", "C", "C", "C", "C", "H", "H", "H", "H", "H", "H", "H", "H", "H", "H", "H", "H", "H", "H"],
 "positions": [[0.265, 1.607, -1.833], [-0.603, 1.726, -0.914], [-0.686, 2.78, 0.151], [-0.259, 2.196, 1.495], [1.117, 1.712, 1.412], [-1.575, 0.805, -0.739], [-1.43, -0.423, -1.476], [-0.47, -1.338, -0.771], [-0.884, -2.022, 0.373], [0.001, -2.838, 1.066], [1.312, -2.977, 0.621], [1.731, -2.301, -0.52], [0.844, -1.484, -1.213], [0.909, 2.39, -1.789], [-0.033, 3.607, -0.115], [-1.713, 3.14, 0.22], [-0.979, 1.425, 1.786], [-0.295, 2.986, 2.245], [1.427, 1.393, 2.321], [1.169, 0.907, 0.796], [-1.1, -0.203, -2.488], [-2.431, -0.847, -1.491], [-1.904, -1.913, 0.717], [-0.33, -3.369, 1.947], [2.002, -3.611, 1.16], [2.749, -2.409, -0.87], [1.166, -0.94, -2.089]]}

Double bond: N1=C2
Aromatic bonds: C8:C9, C8:C13, C9:C10, C10:C11, C11:C12, C12:C13

Angles: N1–C2–C3 128°, N1–C2–O6 121°, C3–C2–O6 110°, C2–C3–C4 110°, C3–C4–N5 110°, C2–O6–C7 116°, O6–C7–C8 110°, C7–C8–C9 120°, C7–C8–C13 121°, C9–C8–C13 119°, C8–C9–C10 121°, C9–C10–C11 120°, C10–C11–C12 120°, C11–C12–C13 120°, C8–C13–C12 120°

C#CCC[C@@H](CO)[S@@](C)=O

{"atoms": ["C", "C", "C", "C", "C", "C", "O", "S", "C", "O", "H", "H", "H", "H", "H", "H", "H", "H", "H", "H", "H", "H"],
 "positions": [[1.683, -2.771, -1.376], [1.046, -2.498, -0.388], [0.256, -2.126, 0.785], [-0.855, -1.127, 0.451], [-0.344, 0.169, -0.168], [-1.482, 1.027, -0.719], [-2.522, 1.212, 0.21], [0.593, 1.097, 1.096], [1.547, 2.134, -0.01], [-0.388, 1.998, 1.778], [2.248, -3.034, -2.234], [-0.185, -3.024, 1.219], [0.923, -1.707, 1.541], [-1.423, -0.9, 1.353], [-1.553, -1.582, -0.253], [0.37, -0.058, -0.965], [-1.91, 0.509, -1.578], [-1.097, 1.988, -1.074], [-2.122, 1.675, 0.958], [0.88, 2.692, -0.664], [2.23, 1.507, -0.581], [2.107, 2.82, 0.621]]}

Double bond: S8=O10
Triple bond: C1#C2

Angles: C1–C2–C3 178°, C2–C3–C4 113°, C3–C4–C5 114°, C4–C5–C6 112°, C4–C5–S8 109°, C6–C5–S8 110°, C5–C6–O7 113°, C5–S8–C9 98°, C5–S8–O10 107°, C9–S8–O10 106°